Calculated geometry (isolated molecules, Å, at the energy minimum):

22
C7H11NO2S
H -0.49 -0.89 3.00
C -0.78 -0.93 1.95
H -3.27 -2.37 -0.82
C -2.20 -0.39 -1.12
C 0.36 0.38 0.34
C 2.97 -0.61 -0.07
H 3.11 -0.62 1.00
O 2.42 1.93 0.03
S 1.90 0.71 -0.52
H -1.43 1.46 0.78
O 1.63 0.64 -1.93
C -2.77 -1.44 -0.95
N 0.39 -0.58 1.16
H -1.66 -0.31 1.78
C -1.50 0.88 -1.31
H -2.23 1.65 -1.57
H 3.89 -0.39 -0.59
H 2.54 -1.55 -0.42
H -0.80 0.79 -2.14
H -1.04 -1.96 1.72
C -0.74 1.33 -0.05
H -0.29 2.30 -0.25

Structure: C#CCC/C(=N\C)S(C)(=O)=O

29
C11H13NO3S
C -0.68 0.68 -0.98
C 0.86 -1.51 -1.77
C 0.72 0.78 -1.07
H -2.35 -0.63 -1.20
H -0.52 3.33 2.93
C -0.58 2.25 2.98
H -1.02 -2.56 -1.92
C -1.49 1.87 -0.56
H 1.92 -4.43 -2.72
O 1.81 2.47 3.09
H 0.43 -3.67 -3.31
H -1.34 2.72 -1.23
O 1.70 -2.52 -2.14
H 0.56 -4.17 -1.60
O -1.03 2.37 0.72
C 1.48 -0.30 -1.45
C -1.38 1.73 1.82
H -1.04 1.94 3.91
C -1.28 -0.53 -1.29
H 2.56 -0.23 -1.52
C 0.86 1.73 2.93
C -0.52 -1.63 -1.69
H -2.55 1.62 -0.50
H 0.17 -0.17 2.52
N 0.97 0.39 2.75
H 1.89 0.01 2.64
C 1.10 -3.76 -2.46
H 1.20 1.72 -0.82
S -2.47 0.51 1.93

Structure: COc1ccc(COC(=S)CC(N)=O)cc1

23
C8H13NO
C -2.22 -0.99 1.23
O -0.11 -2.42 0.19
C 1.46 -0.65 -0.05
C 0.84 0.43 -2.08
H -2.01 -1.74 1.99
C -0.93 -0.28 0.84
H 0.72 1.40 -2.57
C 2.66 1.27 -0.79
H -0.50 0.25 1.69
N 1.36 0.62 -0.74
H -4.72 1.46 2.52
H 3.02 1.45 0.22
H -0.14 -0.05 -2.04
H -1.12 0.50 0.09
H 1.50 -0.20 -2.70
H 3.40 0.68 -1.34
H -2.63 -1.52 0.37
C 0.10 -1.23 0.30
H 2.56 2.23 -1.29
C -4.02 0.76 2.16
H 1.99 -0.50 0.89
H 2.01 -1.41 -0.63
C -3.22 -0.04 1.74

Structure: C#CCCC(=O)CN(C)C

35
C13H19NOSi
C 2.27 -1.79 -0.38
H -0.19 -2.60 -2.54
H -3.23 1.25 -0.95
H 1.98 -1.02 1.61
O 0.75 -0.73 3.78
N -0.65 0.92 2.85
H -1.43 4.22 0.06
H -0.62 1.74 3.43
H -1.89 0.38 -1.71
H -0.93 3.75 1.68
H 2.03 -2.55 -3.66
H 1.38 1.89 0.50
C 1.50 -1.36 0.70
H 2.71 -3.80 -2.62
C 0.11 -1.36 0.61
C -0.75 -0.84 1.73
C -2.18 1.33 -1.26
H 0.89 2.68 -0.99
C -1.55 3.46 0.83
C -0.05 -0.30 2.98
C 1.69 -2.23 -1.56
H -1.56 -1.85 -0.64
H -2.59 3.48 1.16
H 0.99 0.92 -0.91
Si -1.07 1.78 0.17
H -2.13 2.09 -2.04
C 2.53 -2.72 -2.70
H 3.35 -1.77 -0.29
C 0.29 -2.25 -1.63
H 3.49 -2.22 -2.72
C 0.72 1.81 -0.36
H -2.48 0.54 1.80
C -1.40 0.59 1.61
H -1.50 -1.58 2.00
C -0.48 -1.83 -0.56

Structure: Cc1ccc([C@H]2C(=O)N[C@H]2[Si](C)(C)C)cc1

37
C11H18N6OS
N 0.59 0.73 -1.29
H 2.08 0.23 1.47
C 2.43 1.04 0.84
N 2.85 0.48 -0.43
H 0.56 -1.60 2.49
O -1.14 1.48 -2.55
N -0.51 -0.44 1.15
H 1.77 2.95 0.14
C 1.33 2.08 0.65
H 0.40 0.10 2.95
H -0.97 -1.03 3.14
C -0.19 0.72 -2.41
H 0.46 -1.09 -3.10
H -2.77 -3.19 -1.79
C 1.75 -0.15 -1.10
C -2.20 -2.74 -0.99
H 3.23 1.21 -1.03
C 0.15 1.57 -0.19
H 1.46 -1.03 -0.51
C -1.03 1.90 1.90
C -0.11 -0.75 2.51
C -1.86 -1.43 -0.75
N 0.17 -0.17 -3.40
H -1.73 2.69 1.61
H 2.08 -0.47 -2.09
N -1.68 -3.47 0.01
H -1.39 1.44 2.81
H -0.55 -0.21 -4.11
C -1.12 -1.48 0.46
H -1.83 0.87 0.22
H -1.75 -4.46 0.15
H 3.29 1.50 1.34
C -0.88 0.91 0.75
H -0.34 2.43 -0.63
N -1.02 -2.73 0.92
H -2.12 -0.57 -1.35
S 0.61 2.66 2.21

Structure: CN(c1cc[nH]n1)[C@H]1CS[C@H]2CNCN(C(N)=O)[C@@H]12

37
C11H18N6OS
C -1.99 1.03 -0.26
N -3.11 -0.94 0.70
C 3.61 -1.34 -0.15
O 0.60 -0.45 2.60
N 0.22 -2.58 1.89
H -4.07 0.50 -0.51
N 3.33 -1.54 -1.46
N -0.67 -0.76 0.74
H 1.23 1.23 -3.05
C -0.84 0.69 0.68
C 0.39 1.48 0.20
C 0.44 1.10 -2.31
H 0.29 -3.07 1.02
C -1.86 -1.52 0.28
H 2.69 0.03 1.29
H -0.04 3.47 0.94
H -3.17 -0.99 1.71
C 2.00 -0.01 -0.86
N 1.05 0.98 -0.99
C 0.08 -1.21 1.80
H -1.79 -2.52 0.67
S -1.93 2.83 -0.39
H -0.11 0.20 -2.59
H -1.84 -1.57 -0.81
N 2.34 -0.74 -1.92
H 4.37 -1.90 0.36
H -1.79 0.61 -1.25
H 1.13 1.48 0.99
C 2.76 -0.36 0.29
H -3.64 1.06 1.11
H -0.23 1.95 -2.33
C -3.30 0.46 0.26
H 3.78 -2.17 -2.09
H 0.39 3.43 -0.77
H -1.10 1.07 1.67
H 0.93 -2.83 2.55
C -0.14 2.91 0.02

Structure: CN(c1cc[nH]n1)[C@H]1CS[C@@H]2CNCN(C(N)=O)[C@H]21